Geometry of CCO[C@@]1(/C=N/O)CC[C@H](CNc2ccnc(C(C)=O)n2)C1, C15H22N4O3 (calculated, isolated molecules, Å, at the energy minimum)

44
CCO[C@@]1(/C=N/O)CC[C@H](CNc2ccnc(C(C)=O)n2)C1 C15H22N4O3
C -0.1966 -0.4480 -1.5616
H -2.4735 0.9287 -2.1732
C -1.8423 1.2218 1.1413
C 1.2164 -0.9476 -1.5311
H -2.7126 0.0732 2.6955
H -0.9021 -1.8889 -5.7838
O 3.8752 0.5659 3.4452
C 1.5184 0.2976 3.4001
C -0.9229 -0.7137 -0.2368
H 0.5211 -0.8847 -3.9925
H -0.1053 1.4037 -2.7445
C -2.0132 0.3780 -0.1211
H -3.0076 -0.0704 -0.1093
H 0.3558 -1.4203 5.8618
H -0.8952 1.7566 1.1024
C -1.8276 1.2688 -1.3647
H 4.0608 -0.1226 -1.5483
C -0.5669 -0.9403 -3.8894
H -0.6972 -3.0138 -4.4333
H -2.6432 1.9615 1.1965
O 3.4134 -0.8301 -1.5064
H -1.7693 -0.9581 4.6539
H -1.3275 -1.7240 -0.2403
H -0.2131 -0.6311 0.5864
N 1.5524 -0.4070 4.5207
H -2.2081 -2.1182 -4.6142
C -0.8223 -0.5929 4.2828
N 2.1965 -0.1388 -1.5872
H 2.1409 2.4896 1.7309
H -0.9817 0.0201 -4.2098
C 2.8444 0.8149 2.8677
H 0.2988 1.5637 -1.0448
H 3.8107 1.9622 1.3754
O -0.9221 -1.1982 -2.5387
N -1.8422 0.4493 2.3676
H -2.0648 2.3143 -1.1635
N 0.4462 0.6079 2.6627
C -0.3655 1.0575 -1.7469
H 2.3997 1.0429 0.7827
C -1.1277 -2.0602 -4.7322
C 0.3546 -0.8434 4.9460
C -0.7366 0.1615 3.0965
H 1.3797 -2.0209 -1.4483
C 2.8019 1.6334 1.6057

Rotational constants (GHz): 0.418, 0.179, 0.143